Bond lengths and angles (calculated, isolated molecules, atoms numbered as in the SMILES, hydrogens last)

CC(C)(C)[C@@]1(Cl)CSCC[C@H](Cc2nccnn2)[C@@H]2OCCC[C@@H]21

bond: length (Å)
- C1-C2: 1.534
- C2-C3: 1.534
- C2-C4: 1.536
- C2-C5: 1.582
- C5-Cl6: 1.821
- C5-C7: 1.538
- C7-S8: 1.815
- S8-C9: 1.801
- C9-C10: 1.527
- C10-C11: 1.529
- C11-C12: 1.533
- C12-C13: 1.499
- C13:N14: 1.344
- N14:C15: 1.320
- C15:C16: 1.394
- C16:N17: 1.325
- N17:N18: 1.332
- C11-C19: 1.552
- C19-O20: 1.432
- O20-C21: 1.418
- C21-C22: 1.513
- C22-C23: 1.525
- C23-C24: 1.534
- C24-C5: 1.574
- N18:C13: 1.335
- C24-C19: 1.549
- C1-H25: 1.088
- C1-H26: 1.090
- C1-H27: 1.089
- C3-H28: 1.089
- C3-H29: 1.088
- C3-H30: 1.090
- C4-H31: 1.090
- C4-H32: 1.090
- C4-H33: 1.089
- C7-H34: 1.088
- C7-H35: 1.087
- C9-H36: 1.091
- C9-H37: 1.084
- C10-H38: 1.093
- C10-H39: 1.093
- C11-H40: 1.089
- C12-H41: 1.094
- C12-H42: 1.089
- C15-H43: 1.083
- C16-H44: 1.080
- C19-H45: 1.089
- C21-H46: 1.096
- C21-H47: 1.089
- C22-H48: 1.093
- C22-H49: 1.092
- C23-H50: 1.088
- C23-H51: 1.088
- C24-H52: 1.090

angle: value (degrees)
- C1-C2-C3: 106.9
- C1-C2-C4: 108.6
- C1-C2-C5: 111.0
- C3-C2-C4: 107.3
- C3-C2-C5: 112.5
- C4-C2-C5: 110.4
- C2-C5-Cl6: 106.3
- C2-C5-C7: 109.0
- C2-C5-C24: 109.0
- Cl6-C5-C7: 106.7
- Cl6-C5-C24: 110.8
- C7-C5-C24: 114.8
- C5-C7-S8: 121.2
- C7-S8-C9: 105.1

C[C@@H]1[C@@H](C(=O)O)CN[C@@H]1S(=O)(=O)Nc1ncno1

bond: length (Å)
- C1-C2: 1.519
- C2-C3: 1.533
- C3-C4: 1.504
- C4=O5: 1.203
- C4-O6: 1.349
- C3-C7: 1.546
- C7-N8: 1.468
- N8-C9: 1.426
- C9-S10: 1.818
- S10=O11: 1.423
- S10=O12: 1.431
- S10-N13: 1.690
- N13-C14: 1.368
- C14:N15: 1.296
- N15:C16: 1.373
- C16:N17: 1.299
- N17:O18: 1.416
- C9-C2: 1.533
- O18:C14: 1.330
- C1-H19: 1.089
- C1-H20: 1.088
- C1-H21: 1.089
- C2-H22: 1.091
- C3-H23: 1.090
- O6-H24: 0.966
- C7-H25: 1.089
- C7-H26: 1.090
- N8-H27: 1.009
- C9-H28: 1.090
- N13-H29: 1.010
- C16-H30: 1.076

angle: value (degrees)
- C1-C2-C3: 114.0
- C1-C2-C9: 118.4
- C3-C2-C9: 102.6
- C2-C3-C4: 112.4
- C2-C3-C7: 105.9
- C4-C3-C7: 112.4
- C3-C4-O5: 126.3
- C3-C4-O6: 111.1
- O5-C4-O6: 122.6
- C3-C7-N8: 103.8
- C7-N8-C9: 110.0
- N8-C9-S10: 113.3
- N8-C9-C2: 103.0
- S10-C9-C2: 111.0

C[C@@H]1[C@@H](C(=O)O)CN[C@H]1S(=O)(=O)Nc1ncno1

bond: length (Å)
- C1-C2: 1.518
- C2-C3: 1.531
- C3-C4: 1.502
- C4=O5: 1.202
- C4-O6: 1.349
- C3-C7: 1.528
- C7-N8: 1.460
- N8-C9: 1.435
- C9-S10: 1.810
- S10=O11: 1.427
- S10=O12: 1.424
- S10-N13: 1.689
- N13-C14: 1.365
- C14:N15: 1.298
- N15:C16: 1.373
- C16:N17: 1.299
- N17:O18: 1.416
- C9-C2: 1.548
- O18:C14: 1.330
- C1-H19: 1.089
- C1-H20: 1.089
- C1-H21: 1.091
- C2-H22: 1.091
- C3-H23: 1.093
- O6-H24: 0.966
- C7-H25: 1.095
- C7-H26: 1.087
- N8-H27: 1.014
- C9-H28: 1.091
- N13-H29: 1.010
- C16-H30: 1.076

angle: value (degrees)
- C1-C2-C3: 114.4
- C1-C2-C9: 113.0
- C3-C2-C9: 103.0
- C2-C3-C4: 113.0
- C2-C3-C7: 104.0
- C4-C3-C7: 113.6
- C3-C4-O5: 126.1
- C3-C4-O6: 111.2
- O5-C4-O6: 122.7
- C3-C7-N8: 100.7
- C7-N8-C9: 108.0
- N8-C9-S10: 114.2
- N8-C9-C2: 106.3
- S10-C9-C2: 107.2

C[C@@H]1[C@H](C(=O)O)CN[C@@H]1S(=O)(=O)Nc1ncno1

bond: length (Å)
- C1-C2: 1.524
- C2-C3: 1.554
- C3-C4: 1.504
- C4=O5: 1.203
- C4-O6: 1.349
- C3-C7: 1.547
- C7-N8: 1.476
- N8-C9: 1.453
- C9-S10: 1.774
- S10=O11: 1.426
- S10=O12: 1.418
- S10-N13: 1.662
- N13-C14: 1.364
- C14:N15: 1.296
- N15:C16: 1.374
- C16:N17: 1.299
- N17:O18: 1.417
- C9-C2: 1.540
- O18:C14: 1.330
- C1-H19: 1.089
- C1-H20: 1.088
- C1-H21: 1.090
- C2-H22: 1.088
- C3-H23: 1.090
- O6-H24: 0.966
- C7-H25: 1.087
- C7-H26: 1.088
- N8-H27: 1.014
- C9-H28: 1.094
- N13-H29: 1.008
- C16-H30: 1.076

angle: value (degrees)
- C1-C2-C3: 113.3
- C1-C2-C9: 114.1
- C3-C2-C9: 97.9
- C2-C3-C4: 112.1
- C2-C3-C7: 105.4
- C4-C3-C7: 113.4
- C3-C4-O5: 126.2
- C3-C4-O6: 111.2
- O5-C4-O6: 122.7
- C3-C7-N8: 107.4
- C7-N8-C9: 104.0
- N8-C9-S10: 110.6
- N8-C9-C2: 107.4
- S10-C9-C2: 114.9

C[C@H]1[C@@H](C(=O)O)CN[C@@H]1S(=O)(=O)Nc1ncno1

bond: length (Å)
- C1-C2: 1.519
- C2-C3: 1.548
- C3-C4: 1.505
- C4=O5: 1.207
- C4-O6: 1.344
- C3-C7: 1.532
- C7-N8: 1.467
- N8-C9: 1.450
- C9-S10: 1.790
- S10=O11: 1.426
- S10=O12: 1.421
- S10-N13: 1.667
- N13-C14: 1.365
- C14:N15: 1.297
- N15:C16: 1.374
- C16:N17: 1.299
- N17:O18: 1.416
- C9-C2: 1.552
- O18:C14: 1.331
- C1-H19: 1.089
- C1-H20: 1.088
- C1-H21: 1.091
- C2-H22: 1.092
- C3-H23: 1.087
- O6-H24: 0.967
- C7-H25: 1.090
- C7-H26: 1.087
- N8-H27: 1.011
- C9-H28: 1.089
- N13-H29: 1.009
- C16-H30: 1.076

angle: value (degrees)
- C1-C2-C3: 116.7
- C1-C2-C9: 113.1
- C3-C2-C9: 102.4
- C2-C3-C4: 110.6
- C2-C3-C7: 101.8
- C4-C3-C7: 110.7
- C3-C4-O5: 125.3
- C3-C4-O6: 112.4
- O5-C4-O6: 122.3
- C3-C7-N8: 105.5
- C7-N8-C9: 106.1
- N8-C9-S10: 109.1
- N8-C9-C2: 109.3
- S10-C9-C2: 108.3

OC[P@@H]C1CC1

bond: length (Å)
- O1-C2: 1.420
- C2-P3: 1.849
- P3-C4: 1.810
- C4-C5: 1.511
- C5-C6: 1.496
- C6-C4: 1.509
- O1-H7: 0.959
- C2-H8: 1.094
- C2-H9: 1.089
- P3-H10: 1.418
- C4-H11: 1.081
- C5-H12: 1.081
- C5-H13: 1.079
- C6-H14: 1.080
- C6-H15: 1.079

angle: value (degrees)
- O1-C2-P3: 116.1
- C2-P3-C4: 100.3
- P3-C4-C5: 117.0
- P3-C4-C6: 117.8
- C5-C4-C6: 59.4
- C4-C5-C6: 60.3
- C5-C6-C4: 60.4